Geometry of C#CCCO[SiH2][Si](C)(C)C, C7H16OSi2 (calculated, isolated molecules, Å, at the energy minimum)

Rotational constants (GHz): 2.366, 0.327, 0.318

26
C#CCCO[SiH2][Si](C)(C)C
C -2.176 -1.685 -5.193
C -1.425 -1.419 -4.290
C -0.558 -1.084 -3.163
C -1.368 -0.604 -1.969
O -0.470 -0.295 -0.919
Si -1.027 0.260 0.534
Si 0.826 0.617 1.904
C 0.234 1.251 3.564
C 1.748 -0.995 2.131
C 1.951 1.881 1.104
H -2.829 -1.924 -5.996
H 0.025 -1.956 -2.868
H 0.145 -0.303 -3.451
H -1.949 0.280 -2.246
H -2.067 -1.385 -1.657
H -1.822 1.496 0.312
H -1.977 -0.733 1.105
H 1.082 1.428 4.228
H -0.310 2.191 3.461
H -0.426 0.534 4.052
H 2.622 -0.848 2.769
H 1.117 -1.753 2.596
H 2.092 -1.386 1.173
H 2.297 1.535 0.130
H 1.438 2.833 0.959
H 2.827 2.064 1.729